Conformers, calculated (isolated molecules, atoms numbered as in the SMILES, hydrogens last, ±0.4 kJ/mol)

**C=C[C@H](Br)C[C@H](C=C)C(C)C**

| conformer | shape | ΔE (kJ/mol) |
| --- | --- | --- |
| 1 | C1-C2-C3-Br4 -116°; C2-C3-C5-C6 -65°; C3-C5-C6-C7 -66°; C5-C6-C7-C8 120°; C5-C6-C9-C10 -173° | 0.00 |
| 2 | C1-C2-C3-Br4 -114°; C2-C3-C5-C6 -65°; C3-C5-C6-C7 -59°; C5-C6-C7-C8 118°; C5-C6-C9-C10 -179° | 0.06 |
| 3 | C1-C2-C3-Br4 -116°; C2-C3-C5-C6 -70°; C3-C5-C6-C7 -73°; C5-C6-C7-C8 -10°; C5-C6-C9-C10 -71° | 3.75 |
| 4 | C1-C2-C3-Br4 -116°; C2-C3-C5-C6 -66°; C3-C5-C6-C7 -69°; C5-C6-C7-C8 -17°; C5-C6-C9-C10 -174° | 4.34 |
| 5 | C1-C2-C3-Br4 -115°; C2-C3-C5-C6 179°; C3-C5-C6-C7 180°; C5-C6-C7-C8 -9°; C5-C6-C9-C10 -177° | 5.18 |

**C=C[C@H](Br)C[C@@H](C=C)C(C)C**

| conformer | shape | ΔE (kJ/mol) |
| --- | --- | --- |
| 1 | C1-C2-C3-Br4 -115°; C2-C3-C5-C6 -176°; C3-C5-C6-C7 57°; C5-C6-C7-C8 -111°; C5-C6-C9-C10 180° | 0.00 |
| 2 | C1-C2-C3-Br4 121°; C2-C3-C5-C6 -174°; C3-C5-C6-C7 64°; C5-C6-C7-C8 -117°; C5-C6-C9-C10 172° | 2.90 |
| 3 | C1-C2-C3-Br4 -114°; C2-C3-C5-C6 -62°; C3-C5-C6-C7 178°; C5-C6-C7-C8 -118°; C5-C6-C9-C10 177° | 3.95 |
| 4 | C1-C2-C3-Br4 -116°; C2-C3-C5-C6 -173°; C3-C5-C6-C7 68°; C5-C6-C7-C8 17°; C5-C6-C9-C10 -62° | 5.21 |
| 5 | C1-C2-C3-Br4 -113°; C2-C3-C5-C6 -60°; C3-C5-C6-C7 176°; C5-C6-C7-C8 9°; C5-C6-C9-C10 -59° | 6.18 |

**C=C(C)C[C@H](O)S**

| conformer | shape | ΔE (kJ/mol) |
| --- | --- | --- |
| 1 | C1-C2-C4-C5 101°; C2-C4-C5-O6 64°; C4-C5-O6-H16 -169°; C4-C5-S7-H17 50° | 0.00 |
| 2 | C1-C2-C4-C5 -127°; C2-C4-C5-O6 -178°; C4-C5-O6-H16 -170°; C4-C5-S7-H17 51° | 1.82 |
| 3 | C1-C2-C4-C5 -94°; C2-C4-C5-O6 -62°; C4-C5-O6-H16 -172°; C4-C5-S7-H17 57° | 1.98 |
| 4 | C1-C2-C4-C5 126°; C2-C4-C5-O6 -56°; C4-C5-O6-H16 -171°; C4-C5-S7-H17 56° | 2.56 |
| 5 | C1-C2-C4-C5 3°; C2-C4-C5-O6 -68°; C4-C5-O6-H16 -169°; C4-C5-S7-H17 57° | 5.10 |

**CC#CCN(C)/C=C/CC(C)=O**

| conformer | shape | ΔE (kJ/mol) |
| --- | --- | --- |
| 1 | C3-C4-N5-C6 -67°; C4-N5-C7-C8 -143°; C7-C8-C9-C10 -111°; C8-C9-C10-C11 77° | 0.00 |
| 2 | C3-C4-N5-C6 -68°; C4-N5-C7-C8 -143°; C7-C8-C9-C10 -112°; C8-C9-C10-C11 77° | 0.00 |
| 3 | C3-C4-N5-C6 -67°; C4-N5-C7-C8 -144°; C7-C8-C9-C10 -113°; C8-C9-C10-C11 78° | 0.02 |
| 4 | C3-C4-N5-C6 69°; C4-N5-C7-C8 -9°; C7-C8-C9-C10 -119°; C8-C9-C10-C11 68° | 3.00 |
| 5 | C3-C4-N5-C6 -67°; C4-N5-C7-C8 -146°; C7-C8-C9-C10 -110°; C8-C9-C10-C11 -55° | 3.93 |